## Enthalpies of isomers (calculated, gas phase, 298.15 K)

### C7H9ClO3 (±0.2 kcal/mol)

isomer: relative enthalpy (kcal/mol)
CC(=O)CCC(=O)/C=C(\O)Cl: 0.0
CC(=O)CCC(=O)/C=C(/O)Cl: 11.5

### C10H20N2S (±0.2 kcal/mol)

CC[C@@H]1CNC[C@H]2CCS[C@@]12NC: 0.0
CC[C@@H]1CNC[C@@H]2CCS[C@]12NC: 1.3
CC[C@@H]1CNC[C@H]2CCS[C@]12NC: 3.1
CC[C@@H]1CNC[C@@H]2CCS[C@@]12NC: 4.1

### C10H18 (±0.5 kcal/mol)

C#CC(C)(C)CC(C)(C)C: 0.0
CC(C)(CC1CC1)C1CC1: 1.9

### C8H8N2O2 (±0.2 kcal/mol)

N#CC[C@@H]1COC(=O)[C@H]1CC#N: 0.0
N#CC[C@@H]1COC(=O)[C@@H]1CC#N: 1.4

### C5H6N2OS2 (±0.5 kcal/mol)

CSc1nc(C(N)=O)cs1: 0.0
CSc1csc(C(N)=O)n1: 2.1
CC(=O)Nc1nc(S)cs1: 3.1
CC(=O)Nc1csc(S)n1: 3.3
COc1cc(S)nc(S)n1: 15.0

### C6H11FO3 (±0.5 kcal/mol)

CC(C)COC(=O)OCF: 0.0
CC(C)COC(=O)[C@@H](O)F: 0.7
CC(C)[C@@H](O)C(=O)OCF: 2.7
CCCOC(=O)OCCF: 5.1
CC(=O)OC[C@@H](F)CCO: 5.6